Electron affinities of radicals, calculated (gas phase, 298.15 K, machine-learned potential, ±2 kJ/mol)

radical	anion	electron affinity (kJ/mol)
[O]C(=O)c1ncoc1F	O=C([O-])c1ncoc1F	365
CC(C[O])CF	CC(C[O-])CF	204
N=C(C[S])C1CC1	N=C(C[S-])C1CC1	238
[CH2]C(=O)NC1CC(C(C)=O)OC1=O	[CH2-]C(=O)NC1CC(C(C)=O)OC1=O	212
CC(=O)[N]C1CC(C(C)=O)OC1=O	CC(=O)[N-]C1CC(C(C)=O)OC1=O	332
CC(=O)N[C]1CC(C(C)=O)OC1=O	CC(=O)N[C-]1CC(C(C)=O)OC1=O	200
CC(=O)NC1C[C](C(C)=O)OC1=O	CC(=O)NC1C[C-](C(C)=O)OC1=O	201
[CH2]C(=O)C1CC(NC(C)=O)C(=O)O1	[CH2-]C(=O)C1CC(NC(C)=O)C(=O)O1	248